## Computed geometry (gas phase, Å, at the energy minimum)

57
C19H33N2OPSi
H 1.061 0.717 3.061
H -2.455 2.353 -3.190
H 0.941 0.418 -2.946
H 3.685 -4.492 -2.584
C 1.085 1.505 2.306
N -0.677 3.256 -1.591
H -4.249 -1.107 2.932
H 2.991 0.095 0.908
H -0.070 -1.508 3.287
C -1.062 2.009 -0.788
H -1.601 -2.118 3.906
H -1.028 4.074 -1.097
C 3.439 -3.603 -2.024
N 2.504 -1.384 -1.979
C 2.832 -2.510 -2.620
H 4.461 -4.393 0.854
H -2.929 0.730 -3.749
H 2.129 1.715 2.071
H -1.077 -2.402 0.495
H -2.456 2.739 0.713
C -1.257 1.010 1.417
C 2.348 -0.074 0.044
C -2.708 1.341 -2.873
C -0.026 0.790 -3.282
H -1.093 -0.473 4.283
H -3.599 1.363 -2.247
C -3.774 -0.231 2.485
C -2.106 1.784 0.312
H 0.810 -0.990 1.228
H -2.984 1.220 -0.008
H 0.293 -0.526 -0.376
C 0.748 3.027 -1.129
H 1.307 3.934 -0.909
H 3.608 -2.262 1.078
H -0.159 3.070 0.716
H 0.038 1.826 -3.615
H -1.362 1.605 2.334
H -4.383 0.072 1.632
C -1.104 -1.234 3.501
H 2.464 0.772 -0.634
O 4.325 -4.584 -0.077
C 2.785 -1.318 -0.673
C -2.067 -1.999 0.710
C 0.300 1.096 1.060
H 0.659 2.407 2.747
C 3.727 -3.521 -0.667
H 1.274 2.433 -1.870
C 0.883 -0.194 0.479
H 2.597 -2.537 -3.676
H -3.804 0.575 3.220
H -2.686 -2.812 1.093
C 0.164 2.243 0.065
H -0.339 0.166 -4.121
P -1.296 0.576 -1.978
C 3.396 -2.361 0.020
H -2.490 -1.658 -0.235
Si -2.015 -0.629 1.977
SMILES: CP(C)[C@@]12C[C@@H]([Si](C)(C)C)[C@@](C)(CCc3cc(O)ccn3)[C@H]1CN2

34
C11H20NOP
C 1.643 0.255 1.421
C -0.201 -0.444 -1.822
C -1.154 1.402 -0.430
C 1.114 1.633 0.965
H 2.652 -0.032 1.128
H 1.148 2.451 1.683
H -1.339 2.478 -0.369
C -1.621 1.305 -2.876
H -1.760 -0.639 2.915
H 1.730 -2.350 2.427
C 0.906 -0.710 -0.811
C 0.477 -0.403 0.634
H -0.102 -0.835 3.528
H -1.789 2.071 -4.757
H -0.827 1.016 1.647
H 1.537 0.132 2.499
O -2.778 0.946 -2.776
C -0.912 -1.318 2.979
C -0.587 1.038 -1.800
N -1.164 1.960 -3.980
H 0.130 -0.733 -2.822
P -0.414 -1.883 1.303
H 1.574 -3.240 0.899
H -1.087 -1.038 -1.587
H 0.692 -3.785 2.320
C -0.260 0.971 0.716
H 1.585 1.958 0.038
H 1.242 -1.747 -0.885
H -2.125 0.909 -0.348
C 1.041 -2.901 1.786
H -1.235 -2.194 3.542
H 1.772 -0.092 -1.071
H 0.309 1.634 -2.006
H -0.196 2.186 -4.092
SMILES: CP(C)[C@@]12CC[C@@H](C(N)=O)C[C@@H]1CC2

34
C11H20NOP
H 0.216 0.727 3.369
C 0.700 -1.257 -0.442
H -2.045 -0.440 1.495
C -1.075 -0.526 -1.913
H 2.190 2.546 1.565
H 2.517 0.857 1.980
P 0.285 1.243 0.957
H 2.699 -0.768 0.381
C 1.956 -1.559 0.398
H 1.431 -1.032 2.555
C 0.045 -0.610 0.790
H -1.349 1.309 2.770
H -1.326 -1.529 -2.261
H -2.951 -0.571 -0.869
H -1.625 -1.935 0.673
H 0.198 -2.226 -0.556
H 2.634 1.415 0.295
C 1.023 -1.464 1.642
O -2.043 -0.004 -4.055
H 0.933 -0.955 -2.591
H 0.839 0.526 -1.645
C 2.082 1.515 1.228
H -1.549 2.373 -3.524
C -1.502 0.398 -3.041
H 0.585 -2.436 1.877
C 0.465 -0.496 -1.719
C -0.271 1.436 2.698
N -1.213 1.715 -2.846
H -2.001 0.847 -0.511
H -0.033 2.448 3.025
H -0.869 2.051 -1.964
C -1.936 -0.230 -0.653
C -1.456 -0.855 0.674
H 2.446 -2.513 0.216
SMILES: CP(C)[C@@]12CC[C@@H](C(N)=O)C[C@H]1CC2